Heats of reaction, computed (gas phase, 298.15 K, machine-learned potential, ±0.7 kcal/mol):

{"reaction": "CC(Cl)c1ccncc1O -> C=Cc1ccncc1O + Cl (hydrogen chloride)", "delta_h_kcal_per_mol": 15.0, "delta_g_kcal_per_mol": 3.6, "log10_k": -2.6}
{"reaction": "Oc1cnccc1CCCl -> C=Cc1ccncc1O + Cl (hydrogen chloride)", "delta_h_kcal_per_mol": 13.9, "delta_g_kcal_per_mol": 3.0, "log10_k": -2.2}
{"reaction": "Oc1cnccc1C(Br)CBr -> C=Cc1ccncc1O + BrBr (bromine)", "delta_h_kcal_per_mol": 26.2, "delta_g_kcal_per_mol": 14.4, "log10_k": -10.5}
{"reaction": "CC(Br)c1ccncc1O -> C=Cc1ccncc1O + Br (hydrogen bromide)", "delta_h_kcal_per_mol": 17.0, "delta_g_kcal_per_mol": 5.7, "log10_k": -4.1}
{"reaction": "O=[N+]([O-])c1ccc(Cl)nc1B(O)O + Cl (hydrogen chloride) -> O=[N+]([O-])c1cccnc1B(O)O + ClCl (chlorine)", "delta_h_kcal_per_mol": 29.7, "delta_g_kcal_per_mol": 29.2, "log10_k": -21.4}
{"reaction": "O=[N+]([O-])c1cnc(B(O)O)c([N+](=O)[O-])c1 + O (water) -> O=[N+]([O-])c1cccnc1B(O)O + O[N+](=O)[O-] (nitric acid)", "delta_h_kcal_per_mol": 25.1, "delta_g_kcal_per_mol": 23.8, "log10_k": -17.4}
{"reaction": "Nc1cccnc1B(O)O + 2 O (water) -> O=[N+]([O-])c1cccnc1B(O)O + 3 [H][H] (hydrogen)", "delta_h_kcal_per_mol": 119.4, "delta_g_kcal_per_mol": 115.7, "log10_k": -84.8}
{"reaction": "O=[N+]([O-])c1ccnc(B(O)O)c1[N+](=O)[O-] + O (water) -> O=[N+]([O-])c1cccnc1B(O)O + O[N+](=O)[O-] (nitric acid)", "delta_h_kcal_per_mol": 20.5, "delta_g_kcal_per_mol": 18.8, "log10_k": -13.8}
{"reaction": "C=CC1NC(=O)C1C=C + O (water) -> C=CC1C(=O)NC1CCO", "delta_h_kcal_per_mol": -9.4, "delta_g_kcal_per_mol": 1.9, "log10_k": -1.4}
{"reaction": "C=CC1C(=O)NC1C + CCO (ethanol) -> C=CC1C(=O)NC1CCO + C (methane)", "delta_h_kcal_per_mol": -3.4, "delta_g_kcal_per_mol": -1.0, "log10_k": 0.7}
{"reaction": "CCC1C(=O)NC1CCO -> C=CC1C(=O)NC1CCO + [H][H] (hydrogen)", "delta_h_kcal_per_mol": 31.2, "delta_g_kcal_per_mol": 22.3, "log10_k": -16.4}
{"reaction": "C=CC1C(=O)NC1CC + CO (methanol) -> C=CC1C(=O)NC1CCO + C (methane)", "delta_h_kcal_per_mol": -6.1, "delta_g_kcal_per_mol": -3.9, "log10_k": 2.8}
{"reaction": "CN(C)c1cc(C(C)(C)CCl)[nH]n1 + Cl (hydrogen chloride) -> CN(C)c1cc(C(C)(C)C)[nH]n1 + ClCl (chlorine)", "delta_h_kcal_per_mol": 28.7, "delta_g_kcal_per_mol": 27.7, "log10_k": -20.3}
{"reaction": "CC(C)C (isobutane) + Cc1cc(N(C)C)n[nH]1 -> CN(C)c1cc(C(C)(C)C)[nH]n1 + C (methane)", "delta_h_kcal_per_mol": -4.2, "delta_g_kcal_per_mol": -1.4, "log10_k": 1.1}
{"reaction": "CN(C)c1n[nH]c(C(C)(C)C)c1Cl + Cl (hydrogen chloride) -> CN(C)c1cc(C(C)(C)C)[nH]n1 + ClCl (chlorine)", "delta_h_kcal_per_mol": 26.0, "delta_g_kcal_per_mol": 24.9, "log10_k": -18.2}
{"reaction": "CN(C)c1n[nH]c(C(C)(C)C)c1[N+](=O)[O-] + O (water) -> CN(C)c1cc(C(C)(C)C)[nH]n1 + O[N+](=O)[O-] (nitric acid)", "delta_h_kcal_per_mol": 25.8, "delta_g_kcal_per_mol": 23.1, "log10_k": -16.9}
{"reaction": "C=CC(CC(C=C)c1ccc(C#N)cc1)C(C)=NO + O (water) -> C=CC(CC(C=C)c1ccc(C#N)cc1)C(C)=O + NO (hydroxylamine)", "delta_h_kcal_per_mol": 10.5, "delta_g_kcal_per_mol": 8.9, "log10_k": -6.5}
{"reaction": "C=CC(C)CC(C=C)c1ccc(C#N)cc1 + CC=O (acetaldehyde) -> C=CC(CC(C=C)c1ccc(C#N)cc1)C(C)=O + C (methane)", "delta_h_kcal_per_mol": -9.2, "delta_g_kcal_per_mol": -6.7, "log10_k": 4.9}
{"reaction": "C=CC(CC(CC)c1ccc(C#N)cc1)C(C)=O -> C=CC(CC(C=C)c1ccc(C#N)cc1)C(C)=O + [H][H] (hydrogen)", "delta_h_kcal_per_mol": 29.5, "delta_g_kcal_per_mol": 20.8, "log10_k": -15.3}
{"reaction": "C=CC(CC(C(C)=O)C(Br)CBr)c1ccc(C#N)cc1 -> C=CC(CC(C=C)c1ccc(C#N)cc1)C(C)=O + BrBr (bromine)", "delta_h_kcal_per_mol": 26.2, "delta_g_kcal_per_mol": 13.4, "log10_k": -9.8}
{"reaction": "C#N (hydrogen cyanide) + CCC(C=O)CB(O)O -> N#CCC(C=O)CB(O)O + C (methane)", "delta_h_kcal_per_mol": -8.9, "delta_g_kcal_per_mol": -8.5, "log10_k": 6.2}
{"reaction": "COC(O)C(CC#N)CB(O)O -> N#CCC(C=O)CB(O)O + CO (methanol)", "delta_h_kcal_per_mol": 13.5, "delta_g_kcal_per_mol": 0.7, "log10_k": -0.5}
{"reaction": "N#CCC(CB(O)O)C(=O)O + O (water) -> N#CCC(C=O)CB(O)O + OO (hydrogen peroxide)", "delta_h_kcal_per_mol": 87.3, "delta_g_kcal_per_mol": 86.0, "log10_k": -63.1}
{"reaction": "N#CC(Cl)C(C=O)CB(O)O + Cl (hydrogen chloride) -> N#CCC(C=O)CB(O)O + ClCl (chlorine)", "delta_h_kcal_per_mol": 23.5, "delta_g_kcal_per_mol": 22.8, "log10_k": -16.7}